Enthalpies of isomers of C11H20N2 (computed, isolated molecules, 298.15 K, machine-learned potential, ±0.01 eV)

isomer: enthalpy above the lowest of these (eV)
C1C[C@H]2[C@@H]3CCNC[C@H]3CN[C@H]2C1: 0.000
C1C[C@H]2[C@H]3CCNC[C@H]3CN[C@@H]2C1: 0.009
C1C[C@H]2[C@H]3CCNC[C@H]3CN[C@H]2C1: 0.130
C1C[C@H]2[C@H]3CCNC[C@@H]3CN[C@@H]2C1: 0.298